Bond dissociation enthalpy by substituent (computed, isolated molecules, 298.15 K, from a machine-learned potential, ±0.02 eV):

substituent	molecule	product	bond dissociation enthalpy (eV)
methylthio	CSCCCCC#N	[CH2]CCSC + [CH2]C#N	3.636
aminomethyl	N#CCCCCCN	[CH2]C#N + [CH2]CCCN	3.626
phenyl	N#CCCCCc1ccccc1	[CH2]C#N + [CH2]CCc1ccccc1	3.635
bromo	N#CCCCCBr	[CH2]C#N + [CH2]CCBr	3.637
tert-butyl	CC(C)(C)CCCCC#N	[CH2]CCC(C)(C)C + [CH2]C#N	3.632
carbamoyl	N#CCCCCC(N)=O	[CH2]C#N + [CH2]CCC(N)=O	3.693
amino	N#CCCCCN	[CH2]C#N + [CH2]CCN	3.647
dimethylamino	CN(C)CCCCC#N	[CH2]CCN(C)C + [CH2]C#N	3.663

substituent	molecule	product	bond dissociation enthalpy (eV)
methoxy	COCNc1ccccc1	COC[NH] + [c]1ccccc1	4.401
methylsulfonyl	CS(=O)(=O)CNc1ccccc1	CS(=O)(=O)C[NH] + [c]1ccccc1	4.409
tert-butyl	CC(C)(C)CNc1ccccc1	CC(C)(C)C[NH] + [c]1ccccc1	4.301
aminomethyl	NCCNc1ccccc1	[NH]CCN + [c]1ccccc1	4.378
phenyl	c1ccc(CNc2ccccc2)cc1	[NH]Cc1ccccc1 + [c]1ccccc1	4.379
formyl	O=CCNc1ccccc1	[NH]CC=O + [c]1ccccc1	4.385
acetamido	CC(=O)NCNc1ccccc1	CC(=O)NC[NH] + [c]1ccccc1	4.430
hydroxymethyl	OCCNc1ccccc1	[NH]CCO + [c]1ccccc1	4.315

substituent	molecule	product	bond dissociation enthalpy (eV)
tert-butyl	CC(C)(C)c1cccc2ccc(Br)cc12	CC(C)(C)c1[c]ccc2ccc(Br)cc12 + [H]	4.771
methylsulfonyl	CS(=O)(=O)c1cccc2ccc(Br)cc12	CS(=O)(=O)c1[c]ccc2ccc(Br)cc12 + [H]	4.980
H	Brc1ccc2ccccc2c1	Brc1ccc2cc[c]cc2c1 + [H]	4.895
carboxy	O=C(O)c1cccc2ccc(Br)cc12	O=C(O)c1[c]ccc2ccc(Br)cc12 + [H]	4.908
cyano	N#Cc1cccc2ccc(Br)cc12	N#Cc1[c]ccc2ccc(Br)cc12 + [H]	4.969
acetyl	CC(=O)c1cccc2ccc(Br)cc12	CC(=O)c1[c]ccc2ccc(Br)cc12 + [H]	4.808
methoxycarbonyl	COC(=O)c1cccc2ccc(Br)cc12	COC(=O)c1[c]ccc2ccc(Br)cc12 + [H]	4.901
isopropyl	CC(C)c1cccc2ccc(Br)cc12	CC(C)c1[c]ccc2ccc(Br)cc12 + [H]	4.838